**Calculated proton affinities (gas phase, 298.15 K, ±0.02 eV)**

**COP(=O)(OC)OCN**

ion formed	atom	proton affinity (eV)
COP(=O)(OC)OC[NH3+]	N	9.516
COP(=[OH+])(OC)OCN	O	9.474

**CCCOP(OC)OC**

ion formed	atom	proton affinity (eV)
CCCO[PH+](OC)OC	P	9.780
CCC[OH+]P(OC)OC	O	8.702
CCCOP(OC)[OH+]C	O	8.675

**COP(OC)OCBr**

ion formed	atom	proton affinity (eV)
CO[PH+](OC)OCBr	P	9.448
COP(OCBr)[OH+]C	O	8.442
COP(OC)[OH+]CBr	O	8.363